Calculated bond strengths (isolated molecules, 298.15 K, from a machine-learned potential, ±0.02 eV)

**OB(O)Cc1ccsc1**

| bond | radicals formed | bond dissociation enthalpy (eV) |
| --- | --- | --- |
| B-O | hydroxyl radical, [OH] + O[B]Cc1ccsc1 | 6.514 |
| C-H | OB(O)Cc1[c]scc1 + hydrogen atom, [H] | 5.116 |
| C-H | OB(O)Cc1c[c]sc1 + hydrogen atom, [H] | 5.102 |
| C-H | OB(O)Cc1[c]csc1 + hydrogen atom, [H] | 4.994 |
| O-H | [O]B(O)Cc1ccsc1 + hydrogen atom, [H] | 4.987 |
| C-C | [CH2]B(O)O + [c]1ccsc1 | 4.455 |
| C-B | O[B]O + [CH2]c1ccsc1 | 4.050 |
| C-H | OB(O)[CH]c1ccsc1 + hydrogen atom, [H] | 3.791 |

**OB(O)Cc1cnsc1**

| bond | radicals formed | bond dissociation enthalpy (eV) |
| --- | --- | --- |
| B-O | hydroxyl radical, [OH] + O[B]Cc1cnsc1 | 6.436 |
| C-H | OB(O)Cc1[c]snc1 + hydrogen atom, [H] | 5.064 |
| O-H | [O]B(O)Cc1cnsc1 + hydrogen atom, [H] | 4.879 |
| C-H | OB(O)Cc1[c]nsc1 + hydrogen atom, [H] | 4.702 |
| C-C | [CH2]B(O)O + [c]1cnsc1 | 4.393 |
| C-B | O[B]O + [CH2]c1cnsc1 | 3.978 |
| C-H | OB(O)[CH]c1cnsc1 + hydrogen atom, [H] | 3.748 |

**OB(O)Cc1ncns1**

| bond | radicals formed | bond dissociation enthalpy (eV) |
| --- | --- | --- |
| B-O | hydroxyl radical, [OH] + O[B]Cc1ncns1 | 6.390 |
| C-H | OB(O)Cc1n[c]ns1 + hydrogen atom, [H] | 4.933 |
| O-H | [O]B(O)Cc1ncns1 + hydrogen atom, [H] | 4.914 |
| C-C | [CH2]B(O)O + [c]1ncns1 | 4.497 |
| C-B | O[B]O + [CH2]c1ncns1 | 4.111 |
| C-H | OB(O)[CH]c1ncns1 + hydrogen atom, [H] | 3.740 |

**OB(O)N1CCC1**

| bond | radicals formed | bond dissociation enthalpy (eV) |
| --- | --- | --- |
| B-O | hydroxyl radical, [OH] + O[B]N1CCC1 | 6.263 |
| B-N | O[B]O + C1C[N]C1 | 5.108 |
| O-H | [O]B(O)N1CCC1 + hydrogen atom, [H] | 5.006 |
| C-H | OB(O)N1C[CH]C1 + hydrogen atom, [H] | 4.389 |
| C-H | OB(O)N1[CH]CC1 + hydrogen atom, [H] | 4.040 |